Bond dissociation enthalpies, computed (isolated molecules, 298.15 K, ±0.02 eV)

**C=Cc1ccc2cccc(Br)c2c1**

bond: radicals formed, bond dissociation enthalpy (eV)
- C-Br: C=Cc1ccc2ccc[c]c2c1 + [Br], 3.574
- C-H: C=[C]c1ccc2cccc(Br)c2c1 + [H], 4.448
- C-H: [CH]=Cc1ccc2cccc(Br)c2c1 + [H], 4.808
- C-H: C=Cc1[c]cc2cccc(Br)c2c1 + [H], 4.874
- C-H: C=Cc1ccc2c[c]cc(Br)c2c1 + [H], 4.902
- C-H: C=Cc1c[c]c2cccc(Br)c2c1 + [H], 4.903
- C-H: C=Cc1[c]c2c(Br)cccc2cc1 + [H], 4.922
- C-H: C=Cc1ccc2[c]ccc(Br)c2c1 + [H], 4.927
- C-H: C=Cc1ccc2cc[c]c(Br)c2c1 + [H], 4.936
- C-C: [CH]=C + Brc1cccc2cc[c]cc12, 5.066

**C=Cc1c[nH]c2cc(C3CC3)ccc12**

- N-H: C=CC1=C[N]c2cc(C3CC3)ccc21 + [H], 3.677
- C-H: C=Cc1c[nH]c2cc([C]3CC3)ccc12 + [H], 4.192
- C-H: C=[C]c1c[nH]c2cc(C3CC3)ccc12 + [H], 4.471
- C-H: C=Cc1c[nH]c2cc(C3[CH]C3)ccc12 + [H], 4.675
- C-H: [CH]=Cc1c[nH]c2cc(C3CC3)ccc12 + [H], 4.787
- C-H: C=Cc1c[nH]c2cc(C3CC3)c[c]c12 + [H], 4.839
- C-H: C=Cc1c[nH]c2cc(C3CC3)[c]cc12 + [H], 4.862
- C-C: C=Cc1c[nH]c2c[c]ccc12 + [CH]1CC1, 4.877
- C-H: C=Cc1c[nH]c2[c]c(C3CC3)ccc12 + [H], 4.902
- C-H: C=Cc1[c][nH]c2cc(C3CC3)ccc12 + [H], 5.165
- C-C: [CH]=C + [c]1c[nH]c2cc(C3CC3)ccc12, 5.350

**CC(=O)NCCCc1ccc(F)cc1**

- C-C: [CH2]CNC(C)=O + [CH2]c1ccc(F)cc1, 3.434
- C-C: [CH2]NC(C)=O + [CH2]Cc1ccc(F)cc1, 3.676
- C-H: CC(=O)NCC[CH]c1ccc(F)cc1 + [H], 3.783
- C-C: [CH3] + O=[C]NCCCc1ccc(F)cc1, 3.834
- C-H: CC(=O)N[CH]CCc1ccc(F)cc1 + [H], 4.086
- C-N: C[C]=O + [NH]CCCc1ccc(F)cc1, 4.187
- C-N: CC([NH])=O + [CH2]CCc1ccc(F)cc1, 4.201
- C-H: [CH2]C(=O)NCCCc1ccc(F)cc1 + [H], 4.277
- C-H: CC(=O)NC[CH]Cc1ccc(F)cc1 + [H], 4.301
- C-C: [CH2]CCNC(C)=O + Fc1cc[c]cc1, 4.532
- N-H: CC(=O)[N]CCCc1ccc(F)cc1 + [H], 4.659
- C-H: CC(=O)NCCCc1[c]cc(F)cc1 + [H], 4.874
- C-H: CC(=O)NCCCc1c[c]c(F)cc1 + [H], 4.980
- C-F: CC(=O)NCCCc1cc[c]cc1 + [F], 5.489

**CC(C)c1ncco1**

- C-C: [CH3] + C[CH]c1ncco1, 3.322
- C-H: C[C](C)c1ncco1 + [H], 3.658
- C-H: [CH2]C(C)c1ncco1 + [H], 4.454
- C-C: C[CH]C + [c]1ncco1, 4.815
- C-H: CC(C)c1n[c]co1 + [H], 5.142
- C-H: CC(C)c1nc[c]o1 + [H], 5.245

**CSC1CC(N(C)C)C(=O)O1**

- C-S: C[S] + CN(C)C1C[CH]OC1=O, 3.146
- C-N: CSC1C[CH]C(=O)O1 + C[N]C, 3.177
- C-S: [CH3] + CN(C)C1CC([S])OC1=O, 3.178
- C-N: C[N]C1CC(SC)OC1=O + [CH3], 3.358
- C-H: CSC1C[C](N(C)C)C(=O)O1 + [H], 3.466
- C-H: CS[C]1CC(N(C)C)C(=O)O1 + [H], 4.056
- C-H: [CH2]N(C)C1CC(SC)OC1=O + [H], 4.095
- C-H: [CH2]SC1CC(N(C)C)C(=O)O1 + [H], 4.138
- C-H: CSC1[CH]C(N(C)C)C(=O)O1 + [H], 4.287

**O=C(OCC1CC1)c1ccccc1**

- C-O: [O]C(=O)c1ccccc1 + [CH2]C1CC1, 3.773
- C-H: O=C(O[CH]C1CC1)c1ccccc1 + [H], 4.157
- C-C: [CH2]OC(=O)c1ccccc1 + [CH]1CC1, 4.278
- C-O: O=[C]c1ccccc1 + [O]CC1CC1, 4.343
- C-C: O=[C]OCC1CC1 + [c]1ccccc1, 4.648
- C-H: O=C(OC[C]1CC1)c1ccccc1 + [H], 4.655
- C-H: O=C(OCC1[CH]C1)c1ccccc1 + [H], 4.734
- C-H: O=C(OCC1CC1)c1cc[c]cc1 + [H], 4.889
- C-H: O=C(OCC1CC1)c1c[c]ccc1 + [H], 4.895
- C-H: O=C(OCC1CC1)c1[c]cccc1 + [H], 4.928